## Reaction enthalpies from bond strengths (computed, isolated molecules, 298.15 K, bond dissociation enthalpies in kcal/mol, from a machine-learned potential, ±0.5 kcal/mol)

CC(C)c1ccnc(C(N)=O)c1 + N -> CC(C)c1ccnc(N)c1 + NC=O; broken C-C in CC(C)c1ccnc(C(N)=O)c1 100.3, N-H in N 107.2; formed C-N in CC(C)c1ccnc(N)c1 104.9, C-H in NC=O 93.8; ΔH 207.5 - 198.7 = 8.8 kcal/mol

CC(C)c1ccnc(C2CC2)c1 + OO -> Oc1ccnc(C2CC2)c1 + CC(C)O; broken C-C in CC(C)c1ccnc(C2CC2)c1 100.7, O-O in OO 50.1; formed C-O in Oc1ccnc(C2CC2)c1 112.4, C-O in CC(C)O 95.4; ΔH 150.8 - 207.8 = -57.0 kcal/mol

CC(C)c1ccnc(CO)c1 + [H][H] -> CCc1ccnc(CO)c1 + C; broken C-C in CC(C)c1ccnc(CO)c1 77.4, H-H in [H][H] 104.1; formed C-H in CCc1ccnc(CO)c1 88.1, C-H in C 104.7; ΔH 181.5 - 192.8 = -11.3 kcal/mol

CC(C)c1ccnc(F)c1 + Cl -> CC(C)c1cc(F)ncc1Cl + [H][H]; broken C-H in CC(C)c1ccnc(F)c1 114.6, Cl-H in Cl 103.0; formed C-Cl in CC(C)c1cc(F)ncc1Cl 96.8, H-H in [H][H] 104.1; ΔH 217.6 - 200.9 = 16.7 kcal/mol

CCc1cc(C#N)ccn1 + N -> N#Cc1ccnc(CN)c1 + C; broken C-C in CCc1cc(C#N)ccn1 79.3, N-H in N 107.2; formed C-N in N#Cc1ccnc(CN)c1 75.2, C-H in C 104.7; ΔH 186.5 - 179.9 = 6.6 kcal/mol